# Vibrations, computed (gas phase, harmonic)

## CN[C@@]1(C(=O)OC)[C@H](C#N)CC[C@@H]1S(N)(=O)=O, C9H15N3O4S

Vibrational wavenumbers, cm⁻¹: 65, 69, 79, 89, 100, 116, 130, 149, 167, 183, 195, 210, 235, 238, 256, 271, 279, 329, 338, 371, 404, 418, 430, 513, 514, 549, 571, 586, 609, 645, 661, 764, 790, 811, 830, 850, 913, 951, 976, 984, 1017, 1040, 1065, 1070, 1095, 1105, 1124, 1167, 1184, 1185, 1187, 1210, 1223, 1247, 1259, 1267, 1286, 1294, 1318, 1354, 1364, 1384, 1411, 1468, 1477, 1496, 1497, 1505, 1505, 1508, 1518, 1534, 1578, 1780, 2291, 3021, 3064, 3072, 3086, 3088, 3092, 3101, 3134, 3135, 3151, 3163, 3189, 3508, 3542, 3633
Zero-point energy: 161.0 kcal/mol
Entropy at 298.15 K (vibrations below 60 cm^-1 counted as 60): 559.3 J/(mol K)
Rotational constants (GHz): 0.676, 0.375, 0.371

## CN[C@@]1(C(=O)OC)[C@H](C#N)CC[C@H]1S(N)(=O)=O, C9H15N3O4S

Vibrational wavenumbers, cm⁻¹: 46, 68, 79, 91, 99, 123, 130, 145, 168, 176, 194, 216, 232, 252, 260, 278, 290, 312, 340, 360, 399, 410, 443, 510, 519, 547, 554, 589, 618, 678, 723, 737, 783, 806, 828, 846, 913, 941, 954, 986, 1020, 1041, 1055, 1078, 1105, 1108, 1124, 1169, 1177, 1183, 1186, 1190, 1218, 1235, 1265, 1281, 1286, 1297, 1316, 1347, 1350, 1383, 1400, 1462, 1479, 1495, 1497, 1502, 1505, 1509, 1516, 1537, 1562, 1783, 2290, 3022, 3069, 3074, 3090, 3095, 3103, 3127, 3132, 3141, 3152, 3153, 3190, 3514, 3517, 3635
Zero-point energy: 161.0 kcal/mol
Entropy at 298.15 K (vibrations below 60 cm^-1 counted as 60): 559.9 J/(mol K)
Rotational constants (GHz): 0.727, 0.346, 0.321

## O=[N+]([O-])c1ccc2ncncc2c1, C8H5N3O2

Vibrational wavenumbers, cm⁻¹: 48, 94, 173, 195, 248, 342, 376, 400, 480, 488, 527, 541, 638, 640, 653, 748, 795, 800, 823, 872, 912, 915, 961, 973, 1005, 1014, 1090, 1105, 1158, 1216, 1263, 1270, 1344, 1385, 1390, 1417, 1450, 1469, 1524, 1591, 1613, 1640, 1673, 3157, 3197, 3216, 3219, 3238
Zero-point energy: 79.0 kcal/mol
Entropy at 298.15 K (vibrations below 60 cm^-1 counted as 60): 400.2 J/(mol K)
Rotational constants (GHz): 2.335, 0.505, 0.415

## C=C(C)[SiH2]OCSC, C5H12OSSi

Vibrational wavenumbers, cm⁻¹: 27, 53, 65, 111, 135, 161, 167, 203, 258, 292, 361, 412, 429, 627, 644, 707, 708, 748, 780, 793, 911, 922, 960, 962, 972, 979, 1025, 1032, 1066, 1110, 1262, 1290, 1342, 1363, 1412, 1443, 1475, 1484, 1488, 1494, 1497, 1649, 2223, 2259, 3031, 3040, 3047, 3101, 3109, 3111, 3116, 3137, 3150, 3206
Zero-point energy: 100.6 kcal/mol
Entropy at 298.15 K (vibrations below 60 cm^-1 counted as 60): 445.6 J/(mol K)
Rotational constants (GHz): 2.190, 0.885, 0.720

## C[C@@H](CCl)OC(=O)Cc1ccc(C#N)cc1, C12H12ClNO2

Vibrational wavenumbers, cm⁻¹: 10, 24, 35, 60, 71, 116, 137, 147, 188, 220, 238, 263, 282, 346, 402, 407, 422, 436, 460, 548, 556, 582, 628, 656, 692, 724, 735, 797, 835, 848, 852, 882, 906, 919, 966, 980, 989, 1000, 1042, 1057, 1100, 1126, 1155, 1187, 1200, 1218, 1227, 1238, 1286, 1316, 1320, 1330, 1350, 1374, 1389, 1428, 1445, 1483, 1484, 1497, 1509, 1547, 1614, 1660, 1794, 2281, 3056, 3074, 3084, 3098, 3136, 3149, 3150, 3164, 3190, 3195, 3211, 3212
Zero-point energy: 136.9 kcal/mol
Entropy at 298.15 K (vibrations below 60 cm^-1 counted as 60): 528.8 J/(mol K)
Rotational constants (GHz): 0.775, 0.284, 0.231